Calculated vibrations (gas phase, harmonic)

CC1=CCC[C@@H]1O, C6H10O:

Harmonic vibrations (cm^-1): 102, 169, 218, 258, 298, 329, 410, 584, 616, 715, 795, 841, 868, 933, 944, 999, 1036, 1058, 1065, 1083, 1166, 1181, 1247, 1266, 1291, 1324, 1334, 1370, 1418, 1429, 1482, 1488, 1500, 1507, 1704, 3030, 3034, 3061, 3081, 3086, 3097, 3122, 3126, 3184, 3815
Zero-point energy: 392.8 kJ/mol
Entropy at 298.15 K (vibrations below 60 cm^-1 counted as 60): 346.5 J/(mol K)
Rotational constants (GHz): 3.557, 2.776, 1.823

N#Cc1c(Cc2nnno2)cccc1C(=O)CCl, C11H7ClN4O2:

Harmonic vibrations (cm^-1): 8, 31, 36, 44, 65, 89, 118, 159, 191, 203, 215, 280, 295, 355, 371, 395, 446, 471, 504, 556, 565, 617, 629, 660, 671, 685, 707, 754, 793, 799, 822, 851, 900, 940, 951, 956, 970, 1012, 1043, 1080, 1085, 1105, 1179, 1188, 1199, 1217, 1282, 1286, 1317, 1322, 1344, 1397, 1439, 1473, 1482, 1485, 1500, 1592, 1626, 1635, 1748, 2276, 3084, 3104, 3142, 3178, 3185, 3205, 3219
Zero-point energy: 445.8 kJ/mol
Entropy at 298.15 K (vibrations below 60 cm^-1 counted as 60): 535.0 J/(mol K)
Rotational constants (GHz): 0.762, 0.223, 0.204